Tautomers (calculated, gas phase, 298.15 K, ±0.03 eV)

tautomer A,tautomer B,ΔH (A to B) (eV),ΔG (A to B) (eV)
CC(=O)OCC(=O)CC(O)C1CCC1,CC(=O)OC=C(O)CC(O)C1CCC1,0.440,0.425
CC(=O)OCC(=O)CC(O)C1CCC1,C=C(O)OCC(O)=CC(O)C1CCC1,1.602,1.626
CC(=O)OCC(=O)CC(O)C1CCC1,C=C(O)OC=C(O)CC(O)C1CCC1,1.680,1.703
CC(=O)OCC(=O)CC(O)C1CCC1,C=C(O)OCC(=O)CC(O)C1CCC1,1.150,1.173